**Enthalpies of homolysis (calculated, isolated molecules, 298.15 K, some bonds left out, machine-learned potential, ±0.02 eV)**

CC(=O)NCCC(C)Cc1ccccc1

bond	radicals formed	enthalpy of homolysis (eV)
C-H	CC(=O)NCCC(C)Cc1cc[c]cc1 + [H]	4.883
C-H	CC(=O)NCCC(C)Cc1c[c]ccc1 + [H]	4.867
C-H	CC(=O)NCCC(C)Cc1[c]cccc1 + [H]	4.865
N-H	CC(=O)[N]CCC(C)Cc1ccccc1 + [H]	4.660
C-C	[CH2]C(C)CCNC(C)=O + [c]1ccccc1	4.532
C-H	[CH2]C(CCNC(C)=O)Cc1ccccc1 + [H]	4.413
C-H	[CH2]C(=O)NCCC(C)Cc1ccccc1 + [H]	4.272
C-N	C[C]=O + CC(CC[NH])Cc1ccccc1	4.255
C-H	CC(=O)NC[CH]C(C)Cc1ccccc1 + [H]	4.249
C-N	CC([NH])=O + [CH2]CC(C)Cc1ccccc1	4.216
C-H	C[C](CCNC(C)=O)Cc1ccccc1 + [H]	4.190
C-H	CC(=O)N[CH]CC(C)Cc1ccccc1 + [H]	4.065
C-C	[CH2]CNC(C)=O + C[CH]Cc1ccccc1	3.936
C-H	CC(=O)NCCC(C)[CH]c1ccccc1 + [H]	3.887
C-C	[CH3] + CC(CCN[C]=O)Cc1ccccc1	3.847
C-C	CC(=O)NCC[CH]Cc1ccccc1 + [CH3]	3.837
C-C	[CH2]NC(C)=O + [CH2]C(C)Cc1ccccc1	3.684
C-C	C[CH]CCNC(C)=O + [CH2]c1ccccc1	3.376

CC(C)(C)CC(N)CF

bond	radicals formed	enthalpy of homolysis (eV)
C-F	[CH2]C(N)CC(C)(C)C + [F]	4.939
C-H	[CH2]C(C)(C)CC(N)CF + [H]	4.416
N-H	CC(C)(C)CC([NH])CF + [H]	4.373
C-H	CC(C)(C)CC(N)[CH]F + [H]	4.347
C-H	CC(C)(C)[CH]C(N)CF + [H]	4.283
C-H	CC(C)(C)C[C](N)CF + [H]	3.832
C-N	CC(C)(C)C[CH]CF + [NH2]	3.694
C-C	[CH3] + C[C](C)CC(N)CF	3.691
C-C	C[C](C)C + [CH2]C(N)CF	3.672
C-C	CC(C)(C)C[CH]N + [CH2]F	3.639
C-C	[CH2]C(C)(C)C + N[CH]CF	3.469

CC(=O)NC(N)C(=O)NCS

bond	radicals formed	enthalpy of homolysis (eV)
N-H	CC(=O)NC(N)C(=O)[N]CS + [H]	4.960
N-H	CC(=O)[N]C(N)C(=O)NCS + [H]	4.751
C-N	CC(=O)NC(N)[C]=O + [NH]CS	4.489
N-H	CC(=O)NC([NH])C(=O)NCS + [H]	4.479
C-H	[CH2]C(=O)NC(N)C(=O)NCS + [H]	4.261
C-N	C[C]=O + [NH]C(N)C(=O)NCS	4.255
C-N	CC(=O)NC(N)C([NH])=O + [CH2]S	4.098
C-H	CC(=O)NC(N)C(=O)N[CH]S + [H]	3.991
C-C	[CH3] + NC(N[C]=O)C(=O)NCS	3.876
S-H	CC(=O)NC(N)C(=O)NC[S] + [H]	3.830
C-N	CC([NH])=O + N[CH]C(=O)NCS	3.828
C-C	CC(=O)N[CH]N + O=[C]NCS	3.782
C-H	CC(=O)N[C](N)C(=O)NCS + [H]	3.526
C-N	CC(=O)N[CH]C(=O)NCS + [NH2]	3.341
C-S	[CH2]NC(=O)C(N)NC(C)=O + [SH]	2.953

N#Cc1ccc(NC(=O)NBr)cc1

bond	radicals formed	enthalpy of homolysis (eV)
C-C	[C]#N + O=C(NBr)Nc1cc[c]cc1	5.845
C-H	N#Cc1[c]cc(NC(=O)NBr)cc1 + [H]	4.966
C-H	N#Cc1c[c]c(NC(=O)NBr)cc1 + [H]	4.950
C-N	N#Cc1cc[c]cc1 + [NH]C(=O)NBr	4.739
N-H	N#Cc1ccc([N]C(=O)NBr)cc1 + [H]	4.143
N-H	N#Cc1ccc(NC(=O)[N]Br)cc1 + [H]	4.077
C-N	N#Cc1ccc(N[C]=O)cc1 + [NH]Br	3.593
Br-N	N#Cc1ccc(NC([NH])=O)cc1 + [Br]	2.229

O=C(Nc1ccncn1)c1ccc2nscc2c1

bond	radicals formed	enthalpy of homolysis (eV)
C-H	O=C(Nc1ccncn1)c1ccc2ns[c]c2c1 + [H]	5.107
C-H	O=C(Nc1[c]cncn1)c1ccc2nscc2c1 + [H]	4.990
C-H	O=C(Nc1ccncn1)c1c[c]c2nscc2c1 + [H]	4.989
C-H	O=C(Nc1ccncn1)c1[c]c2csnc2cc1 + [H]	4.816
C-H	O=C(Nc1ccncn1)c1[c]cc2nscc2c1 + [H]	4.798
C-N	[NH]C(=O)c1ccc2nscc2c1 + [c]1ccncn1	4.772
C-H	O=C(Nc1ccn[c]n1)c1ccc2nscc2c1 + [H]	4.723
C-H	O=C(Nc1c[c]ncn1)c1ccc2nscc2c1 + [H]	4.672
N-H	O=C([N]c1ccncn1)c1ccc2nscc2c1 + [H]	4.637
C-C	O=[C]Nc1ccncn1 + [c]1ccc2nscc2c1	4.440
C-N	O=[C]c1ccc2nscc2c1 + [NH]c1ccncn1	3.929

C=CC=C(C=O)C1CCC1

bond	radicals formed	enthalpy of homolysis (eV)
C-C	[CH]=C + [CH]=C(C=O)C1CCC1	5.051
C-H	[CH]=CC=C(C=O)C1CCC1 + [H]	4.855
C-C	C=CC=[C]C=O + [CH]1CCC1	4.524
C-H	C=C[C]=C(C=O)C1CCC1 + [H]	4.381
C-H	C=CC=C(C=O)C1[CH]CC1 + [H]	4.349
C-H	C=CC=C(C=O)C1C[CH]C1 + [H]	4.344
C-H	C=[C]C=C(C=O)C1CCC1 + [H]	4.199
C-C	C=CC=[C]C1CCC1 + [CH]=O	4.115
C-H	C=CC=C([C]=O)C1CCC1 + [H]	3.900
C-H	C=CC=C(C=O)[C]1CCC1 + [H]	3.545